**Conformers of NC(=O)CSCF, computed (gas phase, atoms numbered as in the SMILES, hydrogens last, from a machine-learned potential, ±0.004 eV)**

| conformer | shape | energy above the lowest (eV) |
| --- | --- | --- |
| 1 | H8-N1-C2-O3 -165°; N1-C2-C4-S5 -23°; C2-C4-S5-C6 -76°; C4-S5-C6-F7 76° | 0.000 |
| 2 | H8-N1-C2-O3 -166°; N1-C2-C4-S5 -92°; C2-C4-S5-C6 -72°; C4-S5-C6-F7 -76° | 0.029 |
| 3 | H8-N1-C2-O3 -178°; N1-C2-C4-S5 -35°; C2-C4-S5-C6 152°; C4-S5-C6-F7 -71° | 0.072 |
| 4 | H8-N1-C2-O3 -173°; N1-C2-C4-S5 -98°; C2-C4-S5-C6 55°; C4-S5-C6-F7 60° | 0.077 |